# Geometry, calculated (isolated molecules, Å, at the energy minimum)

## S[C@H]1C=CCCC1, C6H10S

Rotational constants (GHz): 3.798, 1.672, 1.403

17
C6H10S
H 1.061 -0.145 2.297
H -1.648 -1.506 1.294
H 1.240 1.573 -1.330
H 0.504 -0.801 -1.720
C 0.967 -0.496 -0.776
H 2.031 -0.719 -0.841
H 0.309 -2.369 0.054
H -1.139 1.255 -1.619
C -1.049 -0.855 0.670
S 1.356 -1.376 1.867
H -0.964 2.303 -0.234
H -2.562 0.572 0.507
H 1.144 1.292 0.397
C 0.338 -1.318 0.346
C -0.769 1.289 -0.590
C -1.545 0.309 0.243
C 0.725 0.992 -0.566

## CC(=O)C[C@H]([SiH3])Br, C4H9BrOSi

Rotational constants (GHz): 1.732, 1.070, 0.771

16
C4H9BrOSi
Si 1.490 -1.549 0.944
H -0.054 -0.464 -1.648
C 0.116 0.299 -0.879
H 0.163 1.260 -1.392
C -2.256 1.118 -0.305
H 0.721 -2.640 0.312
Br 1.940 1.533 0.927
H 2.918 -1.939 0.940
H -3.107 0.874 0.321
H 2.220 -0.083 -0.903
C -1.087 0.244 0.039
O -1.087 -0.502 0.995
C 1.419 -0.014 -0.170
H -1.968 2.159 -0.150
H -2.513 1.008 -1.359
H 1.083 -1.304 2.330